A relaxed molecule, computed positions (Å). Atoms in the order of the SMILES, hydrogens last

15
C5H7FOS
C 1.060 0.877 -1.662
S 1.865 -0.546 -0.923
O 2.459 -1.323 -2.032
C 0.325 -1.432 -0.485
C -0.430 -0.721 0.528
C -1.004 -0.067 1.364
C -1.715 0.708 2.373
F -1.916 2.007 1.933
H 0.445 1.379 -0.917
H 0.465 0.530 -2.505
H 1.852 1.536 -2.007
H -0.232 -1.568 -1.412
H 0.659 -2.405 -0.129
H -2.690 0.270 2.575
H -1.142 0.756 3.297

Bonds of each atom but hydrogen, with their lengths:
C1: S2 1.794, H9 1.089, H10 1.089, H11 1.087
S2: C1 1.794, O3 1.479, C4 1.830
O3: S2 1.479
C4: S2 1.830, C5 1.450, H12 1.090, H13 1.089
C5: C4 1.450, C6 1.207
C6: C5 1.207, C7 1.457
C7: C6 1.457, F8 1.386, H14 1.088, H15 1.088
F8: C7 1.386

Double bond: S2=O3
Triple bond: C5#C6

SMILES: C[S@](=O)CC#CCF